## Bond dissociation enthalpies, computed (isolated molecules, 298.15 K, ±1.9 kJ/mol)

### NCc1cncs1

bond	radicals formed	bond dissociation enthalpy (kJ/mol)
C-H	NCc1[c]ncs1 + [H]	478
C-H	NCc1cn[c]s1 + [H]	464
C-C	[CH2]N + [c]1cncs1	425
N-H	[NH]Cc1cncs1 + [H]	423
C-H	N[CH]c1cncs1 + [H]	331
C-N	[NH2] + [CH2]c1cncs1	301

### O=C(O)Cc1cncs1

bond	radicals formed	bond dissociation enthalpy (kJ/mol)
C-H	O=C(O)Cc1[c]ncs1 + [H]	479
C-H	O=C(O)Cc1cn[c]s1 + [H]	466
O-H	[O]C(=O)Cc1cncs1 + [H]	460
C-O	O=[C]Cc1cncs1 + [OH]	457
C-C	[CH2]C(=O)O + [c]1cncs1	433
C-H	O=C(O)[CH]c1cncs1 + [H]	335
C-C	O=[C]O + [CH2]c1cncs1	323